Bonds broken and formed (calculated, gas phase, 298.15 K, bond dissociation enthalpies in kcal/mol, machine-learned potential, ±0.5 kcal/mol)

C#Cc1cccnc1S(C)=O + hydrogen ([H][H]) → acetylene (C#C) + 2-methylsulfinylpyridine (CS(=O)c1ccccn1)
Broken: C-C in C#Cc1cccnc1S(C)=O 137.2, H-H in hydrogen ([H][H]) 104.1
Formed: C-H in acetylene (C#C) 133.2, C-H in 2-methylsulfinylpyridine (CS(=O)c1ccccn1) 116.4
ΔH = 241.3 - 249.6 = -8.3 kcal/mol

C#CCCCCC(F)(F)F + hydrogen chloride (Cl) → FC(F)(F)CCCCCl + acetylene (C#C)
Broken: C-C in C#CCCCCC(F)(F)F 125.1, Cl-H in hydrogen chloride (Cl) 103.0
Formed: C-Cl in FC(F)(F)CCCCCl 84.6, C-H in acetylene (C#C) 133.2
ΔH = 228.1 - 217.8 = 10.3 kcal/mol